# Electron affinities of radicals, computed (isolated molecules, 298.15 K, machine-learned potential, ±0.018 eV)

radical: anion; electron affinity (eV)
[NH]c1cn[nH]c1: [NH-]c1cn[nH]c1; 1.076